Enthalpies of homolysis, computed (isolated molecules, 298.15 K, ±1.9 kJ/mol)

**NC(=O)COCC1CC1**

| bond | radicals formed | enthalpy of homolysis (kJ/mol) |
| --- | --- | --- |
| C-N | [NH2] + O=[C]COCC1CC1 | 422.0 |
| C-C | N[C]=O + [CH2]OCC1CC1 | 355.8 |
| C-O | [CH2]C(N)=O + [O]CC1CC1 | 346.6 |
| C-O | NC(=O)C[O] + [CH2]C1CC1 | 348.2 |
| C-C | [CH2]OCC(N)=O + [CH]1CC1 | 404.6 |
| N-H | [NH]C(=O)COCC1CC1 + [H] | 486.7 |
| C-H | NC(=O)[CH]OCC1CC1 + [H] | 373.2 |
| C-H | NC(=O)CO[CH]C1CC1 + [H] | 395.7 |
| C-H | NC(=O)COC[C]1CC1 + [H] | 450.3 |
| C-H | NC(=O)COCC1[CH]C1 + [H] | 456.1 |

**CC(=O)CCC(O)=S**

| bond | radicals formed | enthalpy of homolysis (kJ/mol) |
| --- | --- | --- |
| C-C | [CH3] + O=[C]CCC(O)=S | 360.7 |
| C-C | C[C]=O + [CH2]CC(O)=S | 357.3 |
| C-C | [CH2]C(C)=O + [CH2]C(O)=S | 310.8 |
| C-C | [CH2]CC(C)=O + O[C]=S | 389.9 |
| C-O | CC(=O)CC[C]=S + [OH] | 439.9 |
| C-H | [CH2]C(=O)CCC(O)=S + [H] | 405.0 |
| C-H | CC(=O)[CH]CC(O)=S + [H] | 392.9 |
| C-H | CC(=O)C[CH]C(O)=S + [H] | 371.7 |
| O-H | CC(=O)CCC([O])=S + [H] | 355.1 |

**CC#CC(C)=S**

| bond | radicals formed | enthalpy of homolysis (kJ/mol) |
| --- | --- | --- |
| C-C | [CH3] + [C]#CC(C)=S | 505.0 |
| C-C | [C]#CC + C[C]=S | 498.4 |
| C-C | CC#C[C]=S + [CH3] | 326.8 |
| C-H | [CH2]C#CC(C)=S + [H] | 363.0 |
| C-H | [CH2]C(=S)C#CC + [H] | 355.2 |